Proton affinity by substituent (calculated, gas phase, 298.15 K, ±2 kJ/mol):

| substituent | molecule | product | proton affinity (kJ/mol) |
| --- | --- | --- | --- |
| nitro | NC(C(=O)NCC(=O)O)[N+](=O)[O-] | [NH3+]C(C(=O)NCC(=O)O)[N+](=O)[O-] | 867.2 |
| methylsulfonyl | CS(=O)(=O)C(N)C(=O)NCC(=O)O | CS(=O)(=O)C([NH3+])C(=O)NCC(=O)O | 885.2 |
| carboxy | NC(C(=O)O)C(=O)NCC(=O)O | [NH3+]C(C(=O)O)C(=O)NCC(=O)O | 899.2 |
| hydroxy | NC(O)C(=O)NCC(=O)O | [NH3+]C(O)C(=O)NCC(=O)O | 901.6 |
| acetoxy | CC(=O)OC(N)C(=O)NCC(=O)O | CC(=O)OC([NH3+])C(=O)NCC(=O)O | 912.2 |
| chloromethyl | NC(CCl)C(=O)NCC(=O)O | [NH3+]C(CCl)C(=O)NCC(=O)O | 915.8 |
| H | NCC(=O)NCC(=O)O | [NH3+]CC(=O)NCC(=O)O | 916.1 |
| ethynyl | C#CC(N)C(=O)NCC(=O)O | C#CC([NH3+])C(=O)NCC(=O)O | 921.9 |
| methoxy | COC(N)C(=O)NCC(=O)O | COC([NH3+])C(=O)NCC(=O)O | 922.2 |
| acetyl | CC(=O)C(N)C(=O)NCC(=O)O | CC(=O)C([NH3+])C(=O)NCC(=O)O | 925.0 |
| methyl | CC(N)C(=O)NCC(=O)O | CC([NH3+])C(=O)NCC(=O)O | 930.6 |
| vinyl | C=CC(N)C(=O)NCC(=O)O | C=CC([NH3+])C(=O)NCC(=O)O | 931.8 |
| amino | NC(N)C(=O)NCC(=O)O | NC([NH3+])C(=O)NCC(=O)O | 933.3 |
| methylthio | CSC(N)C(=O)NCC(=O)O | CSC([NH3+])C(=O)NCC(=O)O | 934.0 |
| hydroxymethyl | NC(CO)C(=O)NCC(=O)O | [NH3+]C(CO)C(=O)NCC(=O)O | 934.9 |
| methoxycarbonyl | COC(=O)C(N)C(=O)NCC(=O)O | COC(=O)C([NH3+])C(=O)NCC(=O)O | 941.5 |
| dimethylamino | CN(C)C(N)C(=O)NCC(=O)O | CN(C)C([NH3+])C(=O)NCC(=O)O | 944.6 |
| cyclopropyl | NC(C(=O)NCC(=O)O)C1CC1 | [NH3+]C(C(=O)NCC(=O)O)C1CC1 | 946.1 |
| 2-oxopropyl | CC(=O)CC(N)C(=O)NCC(=O)O | CC(=O)CC([NH3+])C(=O)NCC(=O)O | 947.3 |
| phenyl | NC(C(=O)NCC(=O)O)c1ccccc1 | [NH3+]C(C(=O)NCC(=O)O)c1ccccc1 | 951.0 |